A relaxed molecule, computed positions (Å). Atoms in the order of the SMILES, hydrogens last

C=C[C@@H](N/C=C/C(=C)C)C(=O)OC

Angles: C1–C2–C3 124°, C2–C3–N4 112°, C2–C3–C10 111°, N4–C3–C10 108°, C3–N4–C5 121°, N4–C5–C6 126°, C5–C6–C7 124°, C6–C7–C8 120°, C6–C7–C9 119°, C8–C7–C9 121°, C3–C10–O11 124°, C3–C10–O12 111°, O11–C10–O12 124°, C10–O12–C13 115°

C3 [C@@H]: H17, N4, C10 clockwise seen from C2
C5=C6 E: N4 and C7 on opposite sides

Positions:
C1 -1.020 -2.506 -0.176
C2 0.176 -1.998 0.108
C3 0.729 -0.752 -0.534
N4 1.198 0.201 0.436
C5 0.331 1.113 1.001
C6 -1.015 1.063 0.968
C7 -1.874 2.053 1.605
C8 -3.210 1.936 1.542
C9 -1.237 3.206 2.326
C10 1.895 -1.086 -1.453
O11 3.004 -0.625 -1.341
O12 1.533 -1.939 -2.408
C13 2.579 -2.285 -3.326
H14 -1.669 -2.034 -0.903
H15 -1.379 -3.401 0.307
H16 0.819 -2.462 0.846
H17 -0.051 -0.314 -1.172
H18 2.137 0.519 0.260
H19 0.836 1.908 1.533
H20 -1.513 0.245 0.466
H21 -3.674 1.107 1.025
H22 -3.859 2.664 2.006
H23 -0.612 2.856 3.149
H24 -1.997 3.868 2.733
H25 -0.600 3.784 1.655
H26 2.921 -1.399 -3.855
H27 3.416 -2.727 -2.792
H28 2.138 -2.997 -4.012